Bond lengths and angles, calculated (isolated molecules, atoms numbered as in the SMILES, hydrogens last):

**C[C@@H](CC1CCC1)OC(=O)C[Si](C)(C)C**

bond: length (Å)
- C1-C2: 1.514
- C2-C3: 1.515
- C3-C4: 1.514
- C4-C5: 1.545
- C5-C6: 1.544
- C6-C7: 1.543
- C2-O8: 1.446
- O8-C9: 1.350
- C9=O10: 1.207
- C9-C11: 1.491
- C11-Si12: 1.896
- Si12-C13: 1.865
- Si12-C14: 1.866
- Si12-C15: 1.865
- C7-C4: 1.547
- C1-H16: 1.088
- C1-H17: 1.090
- C1-H18: 1.090
- C2-H19: 1.091
- C3-H20: 1.094
- C3-H21: 1.095
- C4-H22: 1.094
- C5-H23: 1.091
- C5-H24: 1.088
- C6-H25: 1.089
- C6-H26: 1.088
- C7-H27: 1.091
- C7-H28: 1.088
- C11-H29: 1.092
- C11-H30: 1.089
- C13-H31: 1.091
- C13-H32: 1.090
- C13-H33: 1.091
- C14-H34: 1.091
- C14-H35: 1.091
- C14-H36: 1.091
- C15-H37: 1.091
- C15-H38: 1.091
- C15-H39: 1.091

angle: value (degrees)
- C1-C2-C3: 113.0
- C1-C2-O8: 109.6
- C3-C2-O8: 106.1
- C2-C3-C4: 114.3
- C3-C4-C5: 118.0
- C3-C4-C7: 120.0
- C5-C4-C7: 87.8
- C4-C5-C6: 88.4
- C5-C6-C7: 88.0
- C6-C7-C4: 88.4
- C2-O8-C9: 116.6
- O8-C9-O10: 123.5
- O8-C9-C11: 110.8
- O10-C9-C11: 125.7

**OB(O)/C=C/[C@@H]1OCN(C(F)(F)F)C[C@@H]1F**

bond: length (Å)
- O1-B2: 1.368
- B2-O3: 1.359
- B2-C4: 1.559
- C4=C5: 1.338
- C5-C6: 1.493
- C6-O7: 1.420
- O7-C8: 1.410
- C8-N9: 1.444
- N9-C10: 1.403
- C10-F11: 1.338
- C10-F12: 1.341
- C10-F13: 1.334
- N9-C14: 1.460
- C14-C15: 1.518
- C15-F16: 1.384
- C15-C6: 1.527
- O1-H17: 0.956
- O3-H18: 0.959
- C4-H19: 1.088
- C5-H20: 1.083
- C6-H21: 1.100
- C8-H22: 1.084
- C8-H23: 1.095
- C14-H24: 1.092
- C14-H25: 1.086
- C15-H26: 1.092

angle: value (degrees)
- O1-B2-O3: 118.1
- O1-B2-C4: 123.0
- O3-B2-C4: 118.9
- B2-C4-C5: 122.1
- C4-C5-C6: 123.8
- C5-C6-O7: 108.1
- C5-C6-C15: 112.0
- O7-C6-C15: 110.5
- C6-O7-C8: 111.3
- O7-C8-N9: 113.5
- C8-N9-C10: 115.9
- C8-N9-C14: 111.9
- C10-N9-C14: 118.1
- N9-C10-F11: 109.6

**OB(O)/C=C\[C@@H]1OCN(C(F)(F)F)C[C@@H]1F**

bond: length (Å)
- O1-B2: 1.374
- B2-O3: 1.366
- B2-C4: 1.554
- C4=C5: 1.340
- C5-C6: 1.497
- C6-O7: 1.423
- O7-C8: 1.408
- C8-N9: 1.445
- N9-C10: 1.402
- C10-F11: 1.334
- C10-F12: 1.339
- C10-F13: 1.341
- N9-C14: 1.461
- C14-C15: 1.518
- C15-F16: 1.386
- C15-C6: 1.525
- O1-H17: 0.958
- O3-H18: 0.957
- C4-H19: 1.084
- C5-H20: 1.084
- C6-H21: 1.095
- C8-H22: 1.095
- C8-H23: 1.084
- C14-H24: 1.086
- C14-H25: 1.092
- C15-H26: 1.090

angle: value (degrees)
- O1-B2-O3: 123.2
- O1-B2-C4: 120.3
- O3-B2-C4: 116.5
- B2-C4-C5: 127.9
- C4-C5-C6: 126.3
- C5-C6-O7: 107.0
- C5-C6-C15: 112.1
- O7-C6-C15: 110.4
- C6-O7-C8: 111.0
- O7-C8-N9: 113.4
- C8-N9-C10: 115.8
- C8-N9-C14: 111.8
- C10-N9-C14: 118.1
- N9-C10-F11: 110.3

**Fc1ccc([C@@H]2CCC=C[C@@H]2C2CC2)cc1**

bond: length (Å)
- F1-C2: 1.345
- C2:C3: 1.382
- C3:C4: 1.391
- C4:C5: 1.394
- C5-C6: 1.508
- C6-C7: 1.527
- C7-C8: 1.524
- C8-C9: 1.501
- C9=C10: 1.335
- C10-C11: 1.505
- C11-C12: 1.513
- C12-C13: 1.504
- C13-C14: 1.504
- C5:C15: 1.395
- C15:C16: 1.390
- C16:C2: 1.382
- C11-C6: 1.544
- C14-C12: 1.500
- C3-H17: 1.080
- C4-H18: 1.081
- C6-H19: 1.096
- C7-H20: 1.093
- C7-H21: 1.091
- C8-H22: 1.092
- C8-H23: 1.095
- C9-H24: 1.083
- C10-H25: 1.084
- C11-H26: 1.097
- C12-H27: 1.083
- C13-H28: 1.079
- C13-H29: 1.081
- C14-H30: 1.079
- C14-H31: 1.080
- C15-H32: 1.083
- C16-H33: 1.080

angle: value (degrees)
- F1-C2-C3: 119.0
- F1-C2-C16: 118.9
- C3-C2-C16: 122.1
- C2-C3-C4: 118.6
- C3-C4-C5: 121.3
- C4-C5-C6: 122.5
- C4-C5-C15: 118.1
- C6-C5-C15: 119.3
- C5-C6-C7: 114.6
- C5-C6-C11: 111.9
- C7-C6-C11: 109.9
- C6-C7-C8: 109.9
- C7-C8-C9: 111.5
- C8-C9-C10: 123.3